Bond dissociation enthalpies (computed, isolated molecules, 298.15 K, some bonds left out, ±2 kJ/mol)

COC1CCCC1Cl:

bond: radicals formed | bond dissociation enthalpy (kJ/mol)
- C-H: COC1[CH]CCC1Cl + [H] | 410.4
- C-H: COC1C[CH]CC1Cl + [H] | 408.1
- C-H: COC1CC[CH]C1Cl + [H] | 403.9
- C-H: [CH2]OC1CCCC1Cl + [H] | 399.5
- C-H: COC1CCC[C]1Cl + [H] | 398.9
- C-H: CO[C]1CCCC1Cl + [H] | 379.0
- C-Cl: COC1[CH]CCC1 + [Cl] | 352.8
- C-O: [CH3] + [O]C1CCCC1Cl | 347.3
- C-O: C[O] + ClC1[CH]CCC1 | 346.8

CCC1(Sc2ccnc3ncnnc23)SOCC1NC=NO:

- C-H: CCC1(Sc2[c]cnc3ncnnc23)SOCC1NC=NO + [H] | 487.5
- C-H: CCC1(Sc2ccnc3n[c]nnc23)SOCC1NC=NO + [H] | 470.2
- C-H: CCC1(Sc2ccnc3ncnnc23)SOCC1N[C]=NO + [H] | 454.6
- C-H: CCC1(Sc2c[c]nc3ncnnc23)SOCC1NC=NO + [H] | 454.4
- C-H: [CH2]CC1(Sc2ccnc3ncnnc23)SOCC1NC=NO + [H] | 435.1
- C-N: CCC1(Sc2ccnc3ncnnc23)SOCC1[NH] + [CH]=NO | 432.0
- C-H: CCC1(Sc2ccnc3ncnnc23)SO[CH]C1NC=NO + [H] | 409.4
- N-H: CCC1(Sc2ccnc3ncnnc23)SOCC1[N]C=NO + [H] | 392.1
- C-H: CCC1(Sc2ccnc3ncnnc23)SOC[C]1NC=NO + [H] | 384.6
- C-C: [CH3] + [CH2]C1(Sc2ccnc3ncnnc23)SOCC1NC=NO | 379.9
- O-H: CCC1(Sc2ccnc3ncnnc23)SOCC1NC=N[O] + [H] | 376.6
- C-S: CCC1([S])SOCC1NC=NO + [c]1ccnc2ncnnc12 | 361.6
- C-C: [CH2]C + ON=CNC1COS[C]1Sc1ccnc2ncnnc12 | 328.8
- C-N: CCC1(Sc2ccnc3ncnnc23)[CH]COS1 + [NH]C=NO | 298.7
- C-S: CC[C]1SOCC1NC=NO + [S]c1ccnc2ncnnc12 | 279.5
- N-O: CCC1(Sc2ccnc3ncnnc23)SOCC1NC=[N] + [OH] | 272.7

CC(C)c1cccnc1N[N+](=O)[O-]:

- C-H: CC(C)c1c[c]cnc1N[N+](=O)[O-] + [H] | 476.3
- C-H: CC(C)c1[c]ccnc1N[N+](=O)[O-] + [H] | 469.3
- C-H: CC(C)c1cc[c]nc1N[N+](=O)[O-] + [H] | 455.3
- C-C: C[CH]C + O=[N+]([O-])Nc1[c]cccn1 | 427.2
- C-H: [CH2]C(C)c1cccnc1N[N+](=O)[O-] + [H] | 426.1
- C-N: CC(C)c1[c]nccc1 + [NH][N+](=O)[O-] | 421.4
- N-H: CC(C)c1cccnc1[N][N+](=O)[O-] + [H] | 383.7
- C-H: C[C](C)c1cccnc1N[N+](=O)[O-] + [H] | 373.6
- C-C: [CH3] + C[CH]c1cccnc1N[N+](=O)[O-] | 323.5
- N-N: CC(C)c1cccnc1[NH] + O=[N+][O-] | 151.5

CS(=O)(=O)CC(=O)OCS:

- C-H: [CH2]S(=O)(=O)CC(=O)OCS + [H] | 438.1
- C-O: CS(=O)(=O)C[C]=O + [O]CS | 422.1
- C-H: CS(=O)(=O)[CH]C(=O)OCS + [H] | 419.1
- C-H: CS(=O)(=O)CC(=O)O[CH]S + [H] | 406.6
- C-C: [CH2]S(C)(=O)=O + O=[C]OCS | 394.7
- S-H: CS(=O)(=O)CC(=O)OC[S] + [H] | 367.3
- C-O: CS(=O)(=O)CC([O])=O + [CH2]S | 359.4
- C-S: [CH2]OC(=O)CS(C)(=O)=O + [SH] | 313.4
- C-S: [CH3] + O=C(C[S](=O)=O)OCS | 310.3
- C-S: C[S](=O)=O + [CH2]C(=O)OCS | 273.0

CSC1CC1C=Cc1ccc(F)cc1:

- C-F: CSC1CC1C=Cc1cc[c]cc1 + [F] | 530.1
- C-C: [CH]=CC1CC1SC + Fc1cc[c]cc1 | 494.2
- C-H: CSC1CC1C=Cc1c[c]c(F)cc1 + [H] | 481.6
- C-H: CSC1CC1C=Cc1[c]cc(F)cc1 + [H] | 473.3
- C-C: CSC1[CH]C1 + [CH]=Cc1ccc(F)cc1 | 466.3
- C-H: CSC1[CH]C1C=Cc1ccc(F)cc1 + [H] | 458.3
- C-H: CSC1CC1[C]=Cc1ccc(F)cc1 + [H] | 448.6
- C-H: CSC1CC1C=[C]c1ccc(F)cc1 + [H] | 440.4
- C-H: CS[C]1CC1C=Cc1ccc(F)cc1 + [H] | 412.3
- C-H: [CH2]SC1CC1C=Cc1ccc(F)cc1 + [H] | 394.9
- C-H: CSC1C[C]1C=Cc1ccc(F)cc1 + [H] | 383.7
- C-S: C[S] + Fc1ccc(C=CC2[CH]C2)cc1 | 350.2
- C-S: [CH3] + Fc1ccc(C=CC2CC2[S])cc1 | 298.0

O=C(O)c1cccc(C(=O)NCO)c1:

- C-H: O=C(O)c1[c]ccc(C(=O)NCO)c1 + [H] | 477.6
- C-H: O=C(O)c1c[c]cc(C(=O)NCO)c1 + [H] | 474.1
- C-H: O=C(O)c1[c]c(C(=O)NCO)ccc1 + [H] | 470.4
- C-H: O=C(NCO)c1[c]ccc(C(=O)O)c1 + [H] | 468.8
- O-H: [O]C(=O)c1cccc(C(=O)NCO)c1 + [H] | 460.9
- C-O: O=[C]c1cccc(C(=O)NCO)c1 + [OH] | 460.5
- O-H: [O]CNC(=O)c1cccc(C(=O)O)c1 + [H] | 451.8
- N-H: O=C(O)c1cccc(C(=O)[N]CO)c1 + [H] | 451.6
- C-C: O=[C]O + O=C(NCO)c1c[c]ccc1 | 447.6
- C-C: O=C(O)c1c[c]ccc1 + O=[C]NCO | 431.0
- C-N: O=[C]c1cccc(C(=O)O)c1 + [NH]CO | 411.4
- C-N: [NH]C(=O)c1cccc(C(=O)O)c1 + [CH2]O | 407.6
- C-H: O=C(O)c1cccc(C(=O)N[CH]O)c1 + [H] | 387.5
- C-O: [CH2]NC(=O)c1cccc(C(=O)O)c1 + [OH] | 387.2